Conformers, computed (isolated molecules, atoms numbered as in the SMILES, hydrogens last, ±0.1 kcal/mol)

**O=C(/C=C/CO)OCS**

conformer	shape	ΔE (kcal/mol)
1	O1-C2-C3-C4 0°; C3-C4-C5-O6 -4°; C4-C5-O6-H14 -68°; O1-C2-O7-C8 1°; C2-O7-C8-S9 78°	0.00
2	O1-C2-C3-C4 0°; C3-C4-C5-O6 -125°; C4-C5-O6-H14 59°; O1-C2-O7-C8 1°; C2-O7-C8-S9 77°	0.66
3	O1-C2-C3-C4 -173°; C3-C4-C5-O6 -123°; C4-C5-O6-H14 60°; O1-C2-O7-C8 2°; C2-O7-C8-S9 78°	1.04
4	O1-C2-C3-C4 -174°; C3-C4-C5-O6 126°; C4-C5-O6-H14 -60°; O1-C2-O7-C8 2°; C2-O7-C8-S9 78°	1.05
5	O1-C2-C3-C4 1°; C3-C4-C5-O6 -123°; C4-C5-O6-H14 -68°; O1-C2-O7-C8 1°; C2-O7-C8-S9 78°	1.59

**O=C(/C=C/CO)OCc1ccc(C(F)(F)F)cc1**

conformer	shape	ΔE (kcal/mol)
1	O1-C2-C3-C4 1°; C3-C4-C5-O6 4°; C4-C5-O6-H23 68°; O1-C2-O7-C8 1°; C2-O7-C8-C9 86°	0.00
2	O1-C2-C3-C4 -1°; C3-C4-C5-O6 -1°; C4-C5-O6-H23 -179°; O1-C2-O7-C8 2°; C2-O7-C8-C9 83°	0.13
3	O1-C2-C3-C4 0°; C3-C4-C5-O6 126°; C4-C5-O6-H23 -59°; O1-C2-O7-C8 3°; C2-O7-C8-C9 83°	0.73
4	O1-C2-C3-C4 2°; C3-C4-C5-O6 4°; C4-C5-O6-H23 67°; O1-C2-O7-C8 0°; C2-O7-C8-C9 180°	0.84
5	O1-C2-C3-C4 -1°; C3-C4-C5-O6 -1°; C4-C5-O6-H23 178°; O1-C2-O7-C8 0°; C2-O7-C8-C9 179°	0.89

**O=C(/C=C\CO)OCc1ccc(C(F)(F)F)cc1**

conformer	shape	ΔE (kcal/mol)
1	O1-C2-C3-C4 -10°; C3-C4-C5-O6 66°; C4-C5-O6-H23 -71°; O1-C2-O7-C8 1°; C2-O7-C8-C9 83°; hydrogen bond O6-H···O1 1.96 Å	0.00
2	O1-C2-C3-C4 -13°; C3-C4-C5-O6 68°; C4-C5-O6-H23 -71°; O1-C2-O7-C8 1°; C2-O7-C8-C9 85°; hydrogen bond O6-H···O1 1.97 Å	0.03
3	O1-C2-C3-C4 -11°; C3-C4-C5-O6 67°; C4-C5-O6-H23 -71°; O1-C2-O7-C8 -2°; C2-O7-C8-C9 -83°; hydrogen bond O6-H···O1 1.97 Å	0.11
4	O1-C2-C3-C4 -8°; C3-C4-C5-O6 62°; C4-C5-O6-H23 -71°; O1-C2-O7-C8 -1°; C2-O7-C8-C9 -177°; hydrogen bond O6-H···O1 1.93 Å	0.77
5	O1-C2-C3-C4 -2°; C3-C4-C5-O6 -173°; C4-C5-O6-H23 78°; O1-C2-O7-C8 -2°; C2-O7-C8-C9 -82°	1.64

**O=C(/C=C/CO)OCc1ccc([N+](=O)[O-])cc1**

conformer	shape	ΔE (kcal/mol)
1	O1-C2-C3-C4 1°; C3-C4-C5-O6 4°; C4-C5-O6-H22 69°; O1-C2-O7-C8 1°; C2-O7-C8-C9 86°	0.00
2	O1-C2-C3-C4 0°; C3-C4-C5-O6 0°; C4-C5-O6-H22 -179°; O1-C2-O7-C8 1°; C2-O7-C8-C9 86°	0.05
3	O1-C2-C3-C4 -2°; C3-C4-C5-O6 -4°; C4-C5-O6-H22 -68°; O1-C2-O7-C8 2°; C2-O7-C8-C9 79°	0.13
4	O1-C2-C3-C4 0°; C3-C4-C5-O6 1°; C4-C5-O6-H22 -179°; O1-C2-O7-C8 0°; C2-O7-C8-C9 179°	0.82
5	O1-C2-C3-C4 1°; C3-C4-C5-O6 4°; C4-C5-O6-H22 67°; O1-C2-O7-C8 0°; C2-O7-C8-C9 -180°	0.90

**O=C(/C=C\CO)OCc1ccc([N+](=O)[O-])cc1**

conformer	shape	ΔE (kcal/mol)
1	O1-C2-C3-C4 -6°; C3-C4-C5-O6 63°; C4-C5-O6-H22 -72°; O1-C2-O7-C8 2°; C2-O7-C8-C9 84°; hydrogen bond O6-H···O1 1.95 Å	0.00
2	O1-C2-C3-C4 8°; C3-C4-C5-O6 -64°; C4-C5-O6-H22 71°; O1-C2-O7-C8 2°; C2-O7-C8-C9 81°; hydrogen bond O6-H···O1 1.95 Å	0.07
3	O1-C2-C3-C4 -10°; C3-C4-C5-O6 65°; C4-C5-O6-H22 -72°; O1-C2-O7-C8 0°; C2-O7-C8-C9 177°; hydrogen bond O6-H···O1 1.96 Å	0.71
4	O1-C2-C3-C4 9°; C3-C4-C5-O6 -65°; C4-C5-O6-H22 73°; O1-C2-O7-C8 0°; C2-O7-C8-C9 176°; hydrogen bond O6-H···O1 1.97 Å	0.73
5	O1-C2-C3-C4 5°; C3-C4-C5-O6 -60°; C4-C5-O6-H22 71°; O1-C2-O7-C8 0°; C2-O7-C8-C9 178°; hydrogen bond O6-H···O1 1.92 Å	0.82

**O=C(/C=C/Cc1ccccc1)OCC1CCC1**

conformer	shape	ΔE (kcal/mol)
1	O1-C2-C3-C4 -1°; C3-C4-C5-C6 -1°; C4-C5-C6-C7 89°; O1-C2-O12-C13 1°; C2-O12-C13-C14 81°	0.00
2	O1-C2-C3-C4 2°; C3-C4-C5-C6 1°; C4-C5-C6-C7 -89°; O1-C2-O12-C13 2°; C2-O12-C13-C14 83°	0.01
3	O1-C2-C3-C4 -1°; C3-C4-C5-C6 120°; C4-C5-C6-C7 102°; O1-C2-O12-C13 -1°; C2-O12-C13-C14 -179°	0.54
4	O1-C2-C3-C4 -2°; C3-C4-C5-C6 116°; C4-C5-C6-C7 -79°; O1-C2-O12-C13 -1°; C2-O12-C13-C14 -83°	0.56
5	O1-C2-C3-C4 -2°; C3-C4-C5-C6 118°; C4-C5-C6-C7 -82°; O1-C2-O12-C13 0°; C2-O12-C13-C14 177°	0.57